A relaxed molecule, computed positions (Å). Atoms in no particular order

26
C11H12O3
C -3.542 1.069 1.475
C 3.132 -1.142 -1.767
O -4.359 1.977 0.796
C -1.958 -0.934 1.109
H -2.589 -1.825 1.091
O -2.838 0.390 -0.673
H -4.144 0.431 2.132
H -1.728 -0.711 2.150
C -2.773 0.192 0.522
C 2.393 1.065 -0.239
H -2.803 1.581 2.100
H 4.271 1.909 -0.829
O -0.086 0.995 1.038
H -4.133 1.877 -0.139
H 1.256 -1.991 -1.189
C -0.693 -1.179 0.308
C 3.611 1.057 -0.903
C 3.981 -0.046 -1.669
H -0.167 -2.064 0.670
H 4.928 -0.050 -2.190
C 1.911 -1.137 -1.102
H 2.086 1.911 0.356
C 0.234 0.017 0.390
H -0.940 -1.357 -0.739
C 1.535 -0.033 -0.335
H 3.416 -1.998 -2.363

Bonds of each atom but hydrogen, with their lengths:
C1: O3 1.397, H7 1.096, C9 1.506, H11 1.095
C2: C18 1.390, C21 1.390, H26 1.081
O3: C1 1.397, H14 0.967
C4: H5 1.092, H8 1.089, C9 1.509, C16 1.517
O6: C9 1.213
C9: C1 1.506, C4 1.509, O6 1.213
C10: C17 1.387, H22 1.079, C25 1.397
O13: C23 1.216
C16: C4 1.517, H19 1.091, C23 1.515, H24 1.090
C17: C10 1.387, H12 1.080, C18 1.393
C18: C2 1.390, C17 1.393, H20 1.081
C21: C2 1.390, H15 1.080, C25 1.396
C23: O13 1.216, C16 1.515, C25 1.490
C25: C10 1.397, C21 1.396, C23 1.490

Double bonds: O6=C9, O13=C23
Aromatic bonds: C2:C18, C2:C21, C10:C17, C10:C25, C17:C18, C21:C25

SMILES: O=C(CO)CCC(=O)c1ccccc1

Atoms in the order of the SMILES: O6, C9, C1, O3, C4, C16, C23, O13, C25, C21, C2, C18, C17, C10